Computed forces (±0.009 eV/Å), one bond to hydrogen stretched or pressed. Atoms in the order of the SMILES, hydrogens last

molecule                       bond     relaxed length (Å)  length (Å)  force on H, away from its neighbour (eV/Å)  energy above the relaxed shape (eV)
F/C=C/C=C/c1ccc(F)cc1          C11–H19  1.079               1.296       -4.253                                      0.561
CC(=O)NC[C@H](O)C(=O)O         O7–H18   0.977               0.861       7.880                                       0.396
CSC[SiH2][Si](C)(C)C           C3–H13   1.090               1.003       3.670                                       0.147
C=C[C@H](S/C=C\c1ccccc1)P(C)C  C10–H24  1.081               1.188       -2.772                                      0.164
C/C(=C\CCl)CCl                 C3–H11   1.083               1.299       -4.087                                      0.539
C=C[C@H](CC)OC(=O)CC           C1–H12   1.081               1.405       -4.799                                      1.052
CO/C=C/C=N/OC                  C8–H16   1.086               0.956       6.520                                       0.374
C#C/C=C\N(C)CN                 C4–H11   1.083               1.299       -4.121                                      0.545